# Computed electron affinities of radicals (isolated molecules, 298.15 K, machine-learned potential, ±2 kJ/mol)

radical	anion	electron affinity (kJ/mol)
[CH2]S(=O)(=O)C=CCOC=C	C=COCC=CS([CH2-])(=O)=O	234
COc1cccc(C[O])c1	COc1cccc(C[O-])c1	214
[C]#CN1CCC(Br)CC1	[C-]#CN1CCC(Br)CC1	211
[NH]Cc1cnc(F)cn1	[NH-]Cc1cnc(F)cn1	135
[NH]CC1COC(F)C1	[NH-]CC1COC(F)C1	106
N#C[CH]c1cccc(N[N+](=O)[O-])c1	N#C[CH-]c1cccc(N[N+](=O)[O-])c1	234
CCc1cc(C([NH])=NO)cc(C(=O)Nc2nnco2)c1C#N	CCc1cc(C([NH-])=NO)cc(C(=O)Nc2nnco2)c1C#N	265
CCc1cc(C(N)=N[O])cc(C(=O)Nc2nnco2)c1C#N	CCc1cc(C(N)=N[O-])cc(C(=O)Nc2nnco2)c1C#N	267
CCc1cc(C(N)=NO)cc(C(=O)[N]c2nnco2)c1C#N	CCc1cc(C(N)=NO)cc(C(=O)[N-]c2nnco2)c1C#N	355
C=C([N]C(C)=O)C1CC1	C=C([N-]C(C)=O)C1CC1	233
[CH2]C(=O)NC(=C)C1CC1	C=C(NC([CH2-])=O)C1CC1	171
[C]#CCC(=C=O)c1ccccc1	[C-]#CCC(=C=O)c1ccccc1	315